Calculated effects of one substituent (isolated molecules, 298.15 K, ±2 kJ/mol):

Bond dissociation enthalpy:

substituent: molecule, product, bond dissociation enthalpy (kJ/mol)
phosphono: CC(CCCl)P(=O)(O)O, CC([CH]CCl)P(=O)(O)O + [H], 406
methyl: CC(C)CCCl, CC(C)[CH]CCl + [H], 411
phenyl: CC(CCCl)c1ccccc1, CC([CH]CCl)c1ccccc1 + [H], 413
chloro: CC(Cl)CCCl, CC(Cl)[CH]CCl + [H], 414
methylperoxy: COOC(C)CCCl, COOC(C)[CH]CCl + [H], 418

methylthio: C#CC(NC(=O)c1ccccc1)SC, C#CC([N]C(=O)c1ccccc1)SC + [H], 440
methylsulfonyl: C#CC(NC(=O)c1ccccc1)S(C)(=O)=O, C#CC([N]C(=O)c1ccccc1)S(C)(=O)=O + [H], 450
cyano: C#CC(C#N)NC(=O)c1ccccc1, C#CC(C#N)[N]C(=O)c1ccccc1 + [H], 453
carbamoyl: C#CC(NC(=O)c1ccccc1)C(N)=O, C#CC([N]C(=O)c1ccccc1)C(N)=O + [H], 456
hydroxy: C#CC(O)NC(=O)c1ccccc1, C#CC(O)[N]C(=O)c1ccccc1 + [H], 459

Deprotonation enthalpy:

substituent: molecule, product, deprotonation enthalpy (kJ/mol)
methylthio: CSCC(=O)NCC=O, CS[CH-]C(=O)NCC=O, 1492
bromo: O=CCNC(=O)CBr, O=CCNC(=O)[CH-]Br, 1501
benzyl: O=CCNC(=O)CCc1ccccc1, O=CCNC(=O)[CH-]Cc1ccccc1, 1524
hydroxy: O=CCNC(=O)CO, O=CCNC(=O)[CH-]O, 1539
isopropyl: CC(C)CC(=O)NCC=O, CC(C)[CH-]C(=O)NCC=O, 1539